## Bond lengths and angles, calculated (gas phase, atoms numbered as in the SMILES, hydrogens last)

### N#C[C@]1(N[C@H]2CCC[C@H]3CCN[C@H]32)CCC[C@@H]1C(=O)CCl

bond	length (Å)
N1#C2	1.158
C2-C3	1.485
C3-N4	1.453
N4-C5	1.471
C5-C6	1.525
C6-C7	1.524
C7-C8	1.523
C8-C9	1.529
C9-C10	1.537
C10-C11	1.555
C11-N12	1.474
N12-C13	1.469
C3-C14	1.552
C14-C15	1.525
C15-C16	1.524
C16-C17	1.532
C17-C18	1.520
C18=O19	1.209
C18-C20	1.523
C20-Cl21	1.785
C17-C3	1.575
C13-C5	1.523
C13-C9	1.536
N4-H22	1.015
C5-H23	1.095
C6-H24	1.094
C6-H25	1.091
C7-H26	1.090
C7-H27	1.095
C8-H28	1.096
C8-H29	1.091
C9-H30	1.092
C10-H31	1.090
C10-H32	1.089
C11-H33	1.089
C11-H34	1.088
N12-H35	1.014
C13-H36	1.095
C14-H37	1.090
C14-H38	1.088
C15-H39	1.088
C15-H40	1.089
C16-H41	1.091
C16-H42	1.087
C17-H43	1.087
C20-H44	1.088
C20-H45	1.084

angle	value (degrees)
N1-C2-C3	177.4
C2-C3-N4	111.4
C2-C3-C14	109.2
C2-C3-C17	111.6
N4-C3-C14	109.7
N4-C3-C17	109.6
C14-C3-C17	105.2
C3-N4-C5	116.3
N4-C5-C6	111.2
N4-C5-C13	110.8
C6-C5-C13	112.2
C5-C6-C7	110.7
C6-C7-C8	110.4
C7-C8-C9	112.1

### N#C[C@]1(N[C@H]2CCC[C@H]3CCN[C@@H]32)CCC[C@H]1C(=O)CCl

bond	length (Å)
N1#C2	1.157
C2-C3	1.471
C3-N4	1.460
N4-C5	1.468
C5-C6	1.533
C6-C7	1.531
C7-C8	1.531
C8-C9	1.517
C9-C10	1.529
C10-C11	1.558
C11-N12	1.483
N12-C13	1.463
C3-C14	1.543
C14-C15	1.523
C15-C16	1.534
C16-C17	1.542
C17-C18	1.527
C18=O19	1.204
C18-C20	1.515
C20-Cl21	1.763
C17-C3	1.567
C13-C5	1.510
C13-C9	1.522
N4-H22	1.015
C5-H23	1.100
C6-H24	1.093
C6-H25	1.090
C7-H26	1.094
C7-H27	1.090
C8-H28	1.091
C8-H29	1.094
C9-H30	1.098
C10-H31	1.091
C10-H32	1.088
C11-H33	1.088
C11-H34	1.089
N12-H35	1.016
C13-H36	1.099
C14-H37	1.092
C14-H38	1.089
C15-H39	1.088
C15-H40	1.091
C16-H41	1.087
C16-H42	1.089
C17-H43	1.091
C20-H44	1.090
C20-H45	1.087

angle	value (degrees)
N1-C2-C3	178.0
C2-C3-N4	109.3
C2-C3-C14	110.7
C2-C3-C17	110.8
N4-C3-C14	114.7
N4-C3-C17	108.4
C14-C3-C17	102.7
C3-N4-C5	117.0
N4-C5-C6	111.4
N4-C5-C13	109.3
C6-C5-C13	107.6
C5-C6-C7	112.6
C6-C7-C8	112.4
C7-C8-C9	108.6

### COCCOCOCc1cccs1

bond	length (Å)
C1-O2	1.408
O2-C3	1.410
C3-C4	1.503
C4-O5	1.418
O5-C6	1.397
C6-O7	1.401
O7-C8	1.428
C8-C9	1.494
C9:C10	1.368
C10:C11	1.422
C11:C12	1.366
C12:S13	1.712
S13:C9	1.720
C1-H14	1.086
C1-H15	1.094
C1-H16	1.095
C3-H17	1.096
C3-H18	1.097
C4-H19	1.095
C4-H20	1.091
C6-H21	1.092
C6-H22	1.090
C8-H23	1.088
C8-H24	1.092
C10-H25	1.080
C11-H26	1.079
C12-H27	1.077

angle	value (degrees)
C1-O2-C3	111.5
O2-C3-C4	108.6
C3-C4-O5	108.1
C4-O5-C6	113.3
O5-C6-O7	113.0
C6-O7-C8	113.4
O7-C8-C9	113.1
C8-C9-C10	127.6
C8-C9-S13	121.5
C10-C9-S13	110.9
C9-C10-C11	113.0
C10-C11-C12	112.2
C11-C12-S13	111.7
C12-S13-C9	92.2

### NC[C@H](CO)CCCl

bond	length (Å)
N1-C2	1.470
C2-C3	1.529
C3-C4	1.529
C4-O5	1.412
C3-C6	1.529
C6-C7	1.517
C7-Cl8	1.798
N1-H9	1.011
N1-H10	1.013
C2-H11	1.091
C2-H12	1.093
C3-H13	1.096
C4-H14	1.091
C4-H15	1.097
O5-H16	0.970
C6-H17	1.094
C6-H18	1.090
C7-H19	1.085
C7-H20	1.087

angle	value (degrees)
N1-C2-C3	111.5
C2-C3-C4	110.9
C2-C3-C6	114.7
C4-C3-C6	110.0
C3-C4-O5	113.2
C3-C6-C7	115.7
C6-C7-Cl8	113.0

### OC[C@H]1N[C@@H]1Oc1ccccc1

bond	length (Å)
O1-C2	1.409
C2-C3	1.506
C3-N4	1.484
N4-C5	1.464
C5-O6	1.388
O6-C7	1.374
C7:C8	1.392
C8:C9	1.386
C9:C10	1.393
C10:C11	1.387
C11:C12	1.394
C5-C3	1.462
C12:C7	1.391
O1-H13	0.964
C2-H14	1.095
C2-H15	1.089
C3-H16	1.083
N4-H17	1.014
C5-H18	1.083
C8-H19	1.080
C9-H20	1.081
C10-H21	1.080
C11-H22	1.081
C12-H23	1.080

angle	value (degrees)
O1-C2-C3	111.4
C2-C3-N4	113.9
C2-C3-C5	121.8
N4-C3-C5	59.6
C3-N4-C5	59.5
N4-C5-O6	118.4
N4-C5-C3	61.0
O6-C5-C3	115.6
C5-O6-C7	115.8
O6-C7-C8	115.8
O6-C7-C12	123.5
C8-C7-C12	120.7
C7-C8-C9	119.6
C8-C9-C10	120.5

### FC(F)(F)c1nnccc1Cl

bond	length (Å)
F1-C2	1.337
C2-F3	1.319
C2-F4	1.337
C2-C5	1.517
C5:N6	1.326
N6:N7	1.328
N7:C8	1.329
C8:C9	1.391
C9:C10	1.376
C10-Cl11	1.714
C10:C5	1.400
C8-H12	1.081
C9-H13	1.079

angle	value (degrees)
F1-C2-F3	108.0
F1-C2-F4	107.5
F1-C2-C5	110.4
F3-C2-F4	108.0
F3-C2-C5	112.1
F4-C2-C5	110.6
C2-C5-N6	115.4
C2-C5-C10	121.8
N6-C5-C10	122.8
C5-N6-N7	120.6
N6-N7-C8	118.7
N7-C8-C9	123.9
C8-C9-C10	117.0
C9-C10-Cl11	120.2